Electron affinities of radicals (calculated, gas phase, 298.15 K, ±0.02 eV)

radical	anion	electron affinity (eV)
COC([O])(CCF)c1ccc(C(F)(F)F)cc1	COC([O-])(CCF)c1ccc(C(F)(F)F)cc1	3.339
COC([O])(CCO)CCC(C)=O	COC([O-])(CCO)CCC(C)=O	3.229
COC(O)(C[CH]C(C)=O)CCO	COC(O)(C[CH-]C(C)=O)CCO	2.623
[CH2]C(=O)CCC(O)(CCO)OC	[CH2-]C(=O)CCC(O)(CCO)OC	2.609
COC([O])(CCO)C[Si](C)(C)C	COC([O-])(CCO)C[Si](C)(C)C	3.040
COC([O])(CCO)c1ccc(C(F)(F)F)cc1	COC([O-])(CCO)c1ccc(C(F)(F)F)cc1	3.536
COC([O])(CCO)c1ccc(C)cc1	COC([O-])(CCO)c1ccc(C)cc1	3.206
[CH2]S(=O)(=O)C(O)(CF)OC	[CH2-]S(=O)(=O)C(O)(CF)OC	2.652